Calculated effects of one substituent (gas phase, 298.15 K, machine-learned potential, ±1.8 kJ/mol)

Bond dissociation enthalpy

| substituent | molecule | product | bond dissociation enthalpy (kJ/mol) |
| --- | --- | --- | --- |
| tert-butyl | Cc1ccc(C(C)(C)C)[nH]1 | Cc1c[c]c(C(C)(C)C)[nH]1 + [H] | 497.0 |
| aminomethyl | Cc1ccc(CN)[nH]1 | Cc1c[c]c(CN)[nH]1 + [H] | 498.3 |
| methyl | Cc1ccc(C)[nH]1 | Cc1[c]cc(C)[nH]1 + [H] | 498.6 |
| benzyl | Cc1ccc(Cc2ccccc2)[nH]1 | Cc1c[c]c(Cc2ccccc2)[nH]1 + [H] | 498.6 |
| hydroxymethyl | Cc1ccc(CO)[nH]1 | Cc1c[c]c(CO)[nH]1 + [H] | 498.7 |
| H | Cc1ccc[nH]1 | Cc1c[c]c[nH]1 + [H] | 498.8 |
| dimethylamino | Cc1ccc(N(C)C)[nH]1 | Cc1c[c]c(N(C)C)[nH]1 + [H] | 499.4 |
| formyl | Cc1ccc(C=O)[nH]1 | Cc1c[c]c(C=O)[nH]1 + [H] | 500.3 |
| ethynyl | C#Cc1ccc(C)[nH]1 | C#Cc1[c]cc(C)[nH]1 + [H] | 501.9 |
| methoxy | COc1ccc(C)[nH]1 | COc1[c]cc(C)[nH]1 + [H] | 502.3 |
| trifluoromethyl | Cc1ccc(C(F)(F)F)[nH]1 | Cc1c[c]c(C(F)(F)F)[nH]1 + [H] | 502.8 |
| bromo | Cc1ccc(Br)[nH]1 | Cc1c[c]c(Br)[nH]1 + [H] | 504.0 |
| chloro | Cc1ccc(Cl)[nH]1 | Cc1c[c]c(Cl)[nH]1 + [H] | 504.6 |
| acetoxy | CC(=O)Oc1ccc(C)[nH]1 | CC(=O)Oc1[c]cc(C)[nH]1 + [H] | 505.0 |
| fluoro | Cc1ccc(F)[nH]1 | Cc1c[c]c(F)[nH]1 + [H] | 506.8 |

| substituent | molecule | product | bond dissociation enthalpy (kJ/mol) |
| --- | --- | --- | --- |
| vinyl | C=CCCS | C=C[CH]CS + [H] | 356.8 |
| phenyl | SCCc1ccccc1 | SC[CH]c1ccccc1 + [H] | 367.8 |
| 4-(trifluoromethyl)phenyl | FC(F)(F)c1ccc(CCS)cc1 | FC(F)(F)c1ccc([CH]CS)cc1 + [H] | 367.9 |
| ethynyl | C#CCCS | C#C[CH]CS + [H] | 371.7 |
| amino | NCCS | N[CH]CS + [H] | 379.4 |
| acetyl | CC(=O)CCS | CC(=O)[CH]CS + [H] | 383.6 |
| cyano | N#CCCS | N#C[CH]CS + [H] | 388.3 |
| methoxy | COCCS | CO[CH]CS + [H] | 392.5 |
| hydroxy | OCCS | O[CH]CS + [H] | 393.9 |
| carboxy | O=C(O)CCS | O=C(O)[CH]CS + [H] | 396.5 |
| acetoxy | CC(=O)OCCS | CC(=O)O[CH]CS + [H] | 406.1 |
| methylsulfinyl | CS(=O)CCS | CS(=O)[CH]CS + [H] | 406.6 |
| hydroxymethyl | OCCCS | OC[CH]CS + [H] | 407.9 |
| methyl | CCCS | C[CH]CS + [H] | 408.4 |
| ethyl | CCCCS | CC[CH]CS + [H] | 408.8 |
| 2-hydroxyethyl | OCCCCS | OCC[CH]CS + [H] | 408.8 |
| benzyl | SCCCc1ccccc1 | SC[CH]Cc1ccccc1 + [H] | 411.2 |
| methylsulfonyl | CS(=O)(=O)CCS | CS(=O)(=O)[CH]CS + [H] | 412.7 |
| methoxymethyl | COCCCS | COC[CH]CS + [H] | 413.8 |
| 2-oxopropyl | CC(=O)CCCS | CC(=O)C[CH]CS + [H] | 415.1 |
| fluoromethyl | FCCCS | FC[CH]CS + [H] | 415.3 |
| difluoromethyl | FC(F)CCS | FC(F)[CH]CS + [H] | 420.9 |
| H | CCS | [CH2]CS + [H] | 421.1 |

Deprotonation enthalpy

| substituent | molecule | product | deprotonation enthalpy (kJ/mol) |
| --- | --- | --- | --- |
| nitro | CC(C)(C)CS(=O)(=O)NC[N+](=O)[O-] | CC(C)(C)CS(=O)(=O)N[CH-][N+](=O)[O-] | 1409.1 |
| formyl | CC(C)(C)CS(=O)(=O)NCC=O | CC(C)(C)CS(=O)(=O)N[CH-]C=O | 1425.3 |
| acetyl | CC(=O)CNS(=O)(=O)CC(C)(C)C | CC(=O)[CH-]NS(=O)(=O)CC(C)(C)C | 1433.3 |
| carboxy | CC(C)(C)CS(=O)(=O)NCC(=O)O | CC(C)(C)CS(=O)(=O)N[CH-]C(=O)O | 1450.2 |
| methoxycarbonyl | COC(=O)CNS(=O)(=O)CC(C)(C)C | COC(=O)[CH-]NS(=O)(=O)CC(C)(C)C | 1464.3 |
| cyano | CC(C)(C)CS(=O)(=O)NCC#N | CC(C)(C)CS(=O)(=O)N[CH-]C#N | 1467.9 |
| methylsulfonyl | CC(C)(C)CS(=O)(=O)NCS(C)(=O)=O | CC(C)(C)CS(=O)(=O)N[CH-]S(C)(=O)=O | 1470.1 |
| carbamoyl | CC(C)(C)CS(=O)(=O)NCC(N)=O | CC(C)(C)CS(=O)(=O)N[CH-]C(N)=O | 1476.6 |